**Calculated electron affinities of radicals (gas phase, 298.15 K, machine-learned potential, ±0.5 kcal/mol)**

radical,anion,electron affinity (kcal/mol)
CC(=O)OCCC[NH],CC(=O)OCCC[NH-],22.2
CN(CC=O)C1CC[N]CC1,CN(CC=O)C1CC[N-]CC1,26.1
CN([CH]C=O)C1CCNCC1,CN([CH-]C=O)C1CCNCC1,28.6
[CH2]C(=O)Nc1cccc2ccc(C)cc12,[CH2-]C(=O)Nc1cccc2ccc(C)cc12,45.8
[CH2]C(=O)OCCCN,[CH2-]C(=O)OCCCN,46.1
CC(=O)[N]c1cccc2ccc(C)cc12,CC(=O)[N-]c1cccc2ccc(C)cc12,60.5